Calculated reaction enthalpies from bond strengths (gas phase, 298.15 K, bond dissociation enthalpies in kJ/mol, from a machine-learned potential, ±3 kJ/mol)

COC(=O)COc1cccc(OC)c1 + S -> CS + COC(=O)COc1cccc(O)c1; broken C-O in COC(=O)COc1cccc(OC)c1 268.4, S-H in S 380.5; formed C-S in CS 311.1, O-H in COC(=O)COc1cccc(O)c1 362.2; ΔH 648.9 - 673.3 = -24.4 kJ/mol